# Tautomers, calculated (isolated molecules, 298.15 K, ±0.7 kcal/mol)

tautomer A,tautomer B,ΔH (A to B) (kcal/mol),ΔG (A to B) (kcal/mol)
NC=Cc1ccccc1,N=CCc1ccccc1,1.4,1.0
Nc1ccc(C=Cc2cccc(Br)c2)cc1,N=C1C=CC(=CCc2cccc(Br)c2)C=C1,21.1,21.7
O=C(O)CC=Cc1cccc(-c2ccccc2)c1,OC(O)=CC=Cc1cccc(-c2ccccc2)c1,19.4,19.4
O=C(O)CC=Cc1cccc(C(=O)O)c1,O=C(O)c1cccc(C=CC=C(O)O)c1,19.3,19.2
O=C(O)CC=Cc1ccccc1,OC(O)=CC=Cc1ccccc1,19.5,19.3
O=C(O)Cc1cccc(C=Cc2cccs2)c1,OC(O)=Cc1cccc(C=Cc2cccs2)c1,20.9,21.1